## Bonds broken and formed, calculated (gas phase, 298.15 K, bond dissociation enthalpies in kJ/mol, from a machine-learned potential, ±3 kJ/mol)

CC(C)c1c[nH]c2cc(C3CC3)ccc12 + ClCl (chlorine) → CCl (chloromethane) + CC(Cl)c1c[nH]c2cc(C3CC3)ccc12
Broken: C-C in CC(C)c1c[nH]c2cc(C3CC3)ccc12 320.1, Cl-Cl in ClCl (chlorine) 242.0
Formed: C-Cl in CCl (chloromethane) 349.7, C-Cl in CC(Cl)c1c[nH]c2cc(C3CC3)ccc12 305.2
ΔH = 562.1 - 654.9 = -92.8 kJ/mol